## Isomers of C7H9F3O (computed, isolated molecules, 298.15 K, ±0.2 kcal/mol)

isomer: relative enthalpy (kcal/mol)
O[C@@H](/C=C\C1CC1)C(F)(F)F: 0.1
O[C@@H](/C=C/C1CC1)C(F)(F)F: 0.0